# Computed geometry and vibrations of O=Cc1ccc(CO)cn1, C7H7NO2 (gas phase, Å, at the energy minimum)

Vibrational wavenumbers, cm⁻¹: 37, 80, 145, 184, 240, 294, 345, 363, 422, 460, 549, 623, 664, 749, 787, 862, 869, 948, 986, 1010, 1026, 1040, 1074, 1135, 1204, 1239, 1255, 1289, 1320, 1366, 1391, 1416, 1438, 1511, 1521, 1616, 1642, 1762, 2983, 3032, 3099, 3162, 3195, 3215, 3833
Zero-point energy: 343 kJ/mol
Entropy at 298.15 K (vibrations below 60 cm^-1 counted as 60): 392.3 J/(mol K)
Rotational constants (GHz): 4.205, 0.705, 0.622

17
C7H7NO2
O 1.4408 0.2635 3.7769
C 1.8724 0.3976 2.6560
C 1.0331 0.2807 1.4331
C -0.3310 0.0090 1.5239
C -1.0572 -0.0945 0.3511
C -0.3998 0.0756 -0.8676
C -1.1461 -0.0316 -2.1691
O -1.9531 -1.1953 -2.2374
C 0.9670 0.3376 -0.8414
N 1.6836 0.4441 0.2794
H 2.9323 0.6167 2.4537
H -0.7806 -0.1112 2.4986
H -2.1161 -0.3134 0.3639
H -1.8371 0.8036 -2.2739
H -0.4418 0.0147 -3.0034
H -1.3783 -1.9611 -2.1743
H 1.5121 0.4640 -1.7696